Tautomeric equilibria (computed, isolated molecules, 298.15 K, ±2 kJ/mol)

tautomer A: tautomer B; ΔH (A to B) (kJ/mol); ΔG (A to B) (kJ/mol); B at equilibrium (%)
COC(O)=C1C=CC(=N)C=C1: COC(=O)c1ccc(N)cc1; -180; -179; >99
COC(=O)C1C=CC(=N)C=C1: COC(=O)c1ccc(N)cc1; -127; -126; >99
N#CCNC(O)=CCc1ccccc1: N#CCNC(=O)CCc1ccccc1; -101; -102; >99
N#CCN=C(O)CCc1ccccc1: N#CCNC(=O)CCc1ccccc1; -56; -57; >99
CN(CC1CC1)C(O)=CF: CN(CC1CC1)C(=O)CF; -97; -99; >99
C=C(O)NC1OC1c1ccc(N)cc1: CC(=O)NC1OC1c1ccc(N)cc1; -107; -111; >99
CC(O)=NC1OC1c1ccc(N)cc1: CC(=O)NC1OC1c1ccc(N)cc1; -36; -39; >99
C=C(O)OC1N=C(O)C1C1CC1: CC(=O)OC1NC(=O)C1C1CC1; -180; -183; >99
C=C(O)OC1NC(=O)C1C1CC1: CC(=O)OC1NC(=O)C1C1CC1; -113; -115; >99
CC(=O)OC1NC(O)=C1C1CC1: CC(=O)OC1NC(=O)C1C1CC1; -133; -131; >99
C=C(O)OC1NC(O)=C1C1CC1: CC(=O)OC1NC(=O)C1C1CC1; -243; -244; >99
COC1=C(O)OC(S(C)(=O)=O)C1: COC1CC(S(C)(=O)=O)OC1=O; -110; -108; >99
c1nc2cncc-2n[nH]1: c1nnc2c[nH]cc2n1; -20; -20; >99
c1nnc2cncc-2[nH]1: c1nnc2c[nH]cc2n1; -50; -49; >99
c1n[nH]c2cncc-2n1: c1nnc2c[nH]cc2n1; -40; -40; >99
O=C(C=C(O)O)CB(O)O: O=C(O)CC(=O)CB(O)O; -15; -20; >99
O=C(O)C=C(O)CB(O)O: O=C(O)CC(=O)CB(O)O; 9; 5; 14
OB(O)C=C(O)C=C(O)O: O=C(O)CC(=O)CB(O)O; -81; -84; >99
O=C(O)CC(O)=CB(O)O: O=C(O)CC(=O)CB(O)O; -27; -28; >99